# Heats of reaction (computed, isolated molecules, 298.15 K, ±0.5 kcal/mol)

reaction                          reaction enthalpy (kcal/mol)  ΔG (kcal/mol)
NCCC(O)(O)C=O -> NCC=C(O)C=O + O  12.0                          -0.1